## Bond dissociation enthalpy by substituent, calculated (isolated molecules, 298.15 K, ±0.5 kcal/mol)

substituent	molecule	product	bond dissociation enthalpy (kcal/mol)
methyl	CCC(=O)N(C)CCO	[CH2]N(CCO)C(=O)CC + [H]	91.2
isopropyl	CC(C)CC(=O)N(C)CCO	[CH2]N(CCO)C(=O)CC(C)C + [H]	92.4
benzyl	CN(CCO)C(=O)CCc1ccccc1	[CH2]N(CCO)C(=O)CCc1ccccc1 + [H]	92.7
methylthio	CSCC(=O)N(C)CCO	[CH2]N(CCO)C(=O)CSC + [H]	92.7
trifluoromethyl	CN(CCO)C(=O)CC(F)(F)F	[CH2]N(CCO)C(=O)CC(F)(F)F + [H]	93.4
acetoxy	CC(=O)OCC(=O)N(C)CCO	[CH2]N(CCO)C(=O)COC(C)=O + [H]	93.5
acetyl	CC(=O)CC(=O)N(C)CCO	[CH2]N(CCO)C(=O)CC(C)=O + [H]	94.1
acetamido	CC(=O)NCC(=O)N(C)CCO	[CH2]N(CCO)C(=O)CNC(C)=O + [H]	95.6